Bond lengths and angles (calculated, isolated molecules, atoms numbered as in the SMILES, hydrogens last):

**C[C@@H]([C@@H]1CSC[C@@H]1/C=N\O)[C@H]1CSCS1**

{"bond": "C1-C2", "length_angstrom": 1.528}
{"bond": "C2-C3", "length_angstrom": 1.534}
{"bond": "C3-C4", "length_angstrom": 1.531}
{"bond": "C4-S5", "length_angstrom": 1.821}
{"bond": "S5-C6", "length_angstrom": 1.822}
{"bond": "C6-C7", "length_angstrom": 1.529}
{"bond": "C7-C8", "length_angstrom": 1.499}
{"bond": "C8=N9", "length_angstrom": 1.276}
{"bond": "N9-O10", "length_angstrom": 1.407}
{"bond": "C2-C11", "length_angstrom": 1.536}
{"bond": "C11-C12", "length_angstrom": 1.523}
{"bond": "C12-S13", "length_angstrom": 1.817}
{"bond": "S13-C14", "length_angstrom": 1.824}
{"bond": "C14-S15", "length_angstrom": 1.795}
{"bond": "C7-C3", "length_angstrom": 1.542}
{"bond": "S15-C11", "length_angstrom": 1.817}

{"angle": "C1-C2-C3", "value_degrees": 110.7}
{"angle": "C1-C2-C11", "value_degrees": 113.2}
{"angle": "C3-C2-C11", "value_degrees": 110.7}
{"angle": "C2-C3-C4", "value_degrees": 112.3}
{"angle": "C2-C3-C7", "value_degrees": 115.5}
{"angle": "C4-C3-C7", "value_degrees": 106.1}
{"angle": "C3-C4-S5", "value_degrees": 107.0}
{"angle": "C4-S5-C6", "value_degrees": 93.8}
{"angle": "S5-C6-C7", "value_degrees": 106.4}
{"angle": "C6-C7-C8", "value_degrees": 109.9}
{"angle": "C6-C7-C3", "value_degrees": 104.8}
{"angle": "C8-C7-C3", "value_degrees": 111.7}
{"angle": "C7-C8-N9", "value_degrees": 128.2}
{"angle": "C8-N9-O10", "value_degrees": 112.2}

**C[C@@H]([C@@H]1CSC[C@H]1/C=N/O)[C@@H]1CSCS1**

{"bond": "C1-C2", "length_angstrom": 1.529}
{"bond": "C2-C3", "length_angstrom": 1.542}
{"bond": "C3-C4", "length_angstrom": 1.534}
{"bond": "C4-S5", "length_angstrom": 1.817}
{"bond": "S5-C6", "length_angstrom": 1.812}
{"bond": "C6-C7", "length_angstrom": 1.532}
{"bond": "C7-C8", "length_angstrom": 1.494}
{"bond": "C8=N9", "length_angstrom": 1.273}
{"bond": "N9-O10", "length_angstrom": 1.406}
{"bond": "C2-C11", "length_angstrom": 1.533}
{"bond": "C11-C12", "length_angstrom": 1.522}
{"bond": "C12-S13", "length_angstrom": 1.819}
{"bond": "S13-C14", "length_angstrom": 1.826}
{"bond": "C14-S15", "length_angstrom": 1.795}
{"bond": "C7-C3", "length_angstrom": 1.542}
{"bond": "S15-C11", "length_angstrom": 1.816}

{"angle": "C1-C2-C3", "value_degrees": 110.1}
{"angle": "C1-C2-C11", "value_degrees": 112.7}
{"angle": "C3-C2-C11", "value_degrees": 113.0}
{"angle": "C2-C3-C4", "value_degrees": 109.8}
{"angle": "C2-C3-C7", "value_degrees": 116.4}
{"angle": "C4-C3-C7", "value_degrees": 105.7}
{"angle": "C3-C4-S5", "value_degrees": 108.4}
{"angle": "C4-S5-C6", "value_degrees": 93.7}
{"angle": "S5-C6-C7", "value_degrees": 107.2}
{"angle": "C6-C7-C8", "value_degrees": 107.8}
{"angle": "C6-C7-C3", "value_degrees": 106.2}
{"angle": "C8-C7-C3", "value_degrees": 115.2}
{"angle": "C7-C8-N9", "value_degrees": 119.6}
{"angle": "C8-N9-O10", "value_degrees": 110.5}